Calculated conformers of CO[C@H]1CCN([P@@](C)CC(CCl)CCl)C[C@@H]1C#Cc1cccs1 (isolated molecules, atoms numbered as in the SMILES, hydrogens last, ±0.4 kJ/mol)

conformer: shape, ΔE (kJ/mol)
1: C1-O2-C3-C4 -74°; C5-N6-P7-C8 -41°; N6-P7-C9-C10 65°; P7-C9-C10-C11 76°; C9-C10-C11-Cl12 -170°; O2 on C3 equatorial; P7 on N6 equatorial; C17 on C16 equatorial, 0.0
2: C1-O2-C3-C4 81°; C5-N6-P7-C8 111°; N6-P7-C9-C10 150°; P7-C9-C10-C11 -173°; C9-C10-C11-Cl12 175°; O2 on C3 equatorial; P7 on N6 axial; C17 on C16 equatorial, 2.5
3: C1-O2-C3-C4 77°; C5-N6-P7-C8 -40°; N6-P7-C9-C10 176°; P7-C9-C10-C11 164°; C9-C10-C11-Cl12 -67°; O2 on C3 equatorial; P7 on N6 equatorial; C17 on C16 equatorial, 3.3
4: C1-O2-C3-C4 -74°; C5-N6-P7-C8 -44°; N6-P7-C9-C10 149°; P7-C9-C10-C11 61°; C9-C10-C11-Cl12 62°; O2 on C3 equatorial; P7 on N6 equatorial; C17 on C16 equatorial, 7.8
5: C1-O2-C3-C4 172°; C5-N6-P7-C8 105°; N6-P7-C9-C10 62°; P7-C9-C10-C11 67°; C9-C10-C11-Cl12 -172°, 16.7